Computed conformers (isolated molecules, atoms numbered as in the SMILES, hydrogens last, machine-learned potential, ±0.4 kJ/mol):

**O=C1O[C@H](Br)C[C@@H]1Br**

conformer: shape, ΔE (kJ/mol)
1: differs in other angles, 0.0
2: differs in other angles, 5.5

**C=Cc1cncnc1NC**

1: C1-C2-C3-C4 -154°; N7-C8-N9-C10 -11°, 0.0
2: C1-C2-C3-C4 -41°; N7-C8-N9-C10 7°, 0.1
3: C1-C2-C3-C4 -39°; N7-C8-N9-C10 130°, 16.3